A relaxed molecule, calculated positions (Å). Atoms in the order of the SMILES, hydrogens last

# C=CCOC(=O)OCc1ccco1

Bonds of each atom but hydrogen, with their lengths:
C1: C2 1.329, H14 1.081, H15 1.079
C2: C1 1.329, C3 1.495, H16 1.083
C3: C2 1.495, O4 1.429, H17 1.087, H18 1.090
O4: C3 1.429, C5 1.333
C5: O4 1.333, O6 1.202, O7 1.334
O6: C5 1.202
O7: C5 1.334, C8 1.443
C8: O7 1.443, C9 1.480, H19 1.085, H20 1.085
C9: C8 1.480, C10 1.358, O13 1.365
C10: C9 1.358, C11 1.431, H21 1.075
C11: C10 1.431, C12 1.356, H22 1.074
C12: C11 1.356, O13 1.355, H23 1.074
O13: C9 1.365, C12 1.355

Angles: C1–C2–C3 125°, C2–C3–O4 112°, C3–O4–C5 115°, O4–C5–O6 126°, O4–C5–O7 108°, O6–C5–O7 126°, C5–O7–C8 114°, O7–C8–C9 112°, C8–C9–C10 133°, C8–C9–O13 117°, C10–C9–O13 110°, C9–C10–C11 106°, C10–C11–C12 106°, C11–C12–O13 111°, C9–O13–C12 107°

23
C=CCOC(=O)OCc1ccco1
C -0.187 2.379 -1.322
C -1.430 2.226 -1.768
C -2.536 1.557 -1.016
O -2.111 1.084 0.264
C -1.554 -0.127 0.257
O -1.477 -0.870 -0.685
O -1.105 -0.373 1.489
C -0.385 -1.618 1.610
C 1.009 -1.492 1.128
C 1.589 -1.659 -0.088
C 2.970 -1.325 0.079
C 3.116 -0.982 1.383
O 1.935 -1.075 2.040
H 0.116 2.017 -0.349
H 0.559 2.872 -1.926
H -1.709 2.600 -2.745
H -3.336 2.262 -0.803
H -2.941 0.726 -1.593
H -0.399 -1.837 2.673
H -0.909 -2.390 1.056
H 1.080 -1.961 -0.985
H 3.744 -1.341 -0.666
H 3.959 -0.670 1.971